Geometry, calculated (gas phase, Å, at the energy minimum):

44
C13H22N5O3P
H -2.366 4.050 -0.425
H 4.622 0.342 -0.318
H -3.983 3.452 0.030
H 0.010 1.432 2.261
H -1.588 -0.252 2.676
H 1.303 -1.738 2.176
H 6.353 -1.994 -0.494
N -1.323 1.703 0.686
H -5.202 1.435 -1.104
N -3.578 0.785 0.884
N -0.934 -0.394 1.921
N 6.169 -1.000 -0.535
C -2.328 0.967 -0.014
C -1.811 -0.415 -0.380
H 4.279 -0.540 1.840
C -4.495 1.311 -1.924
N 1.555 -1.818 1.208
C 4.757 -0.741 -0.307
H -4.855 1.868 -2.789
C 2.738 -1.486 0.604
H 0.722 -2.027 -1.962
C 2.571 -1.533 -0.750
C 0.622 -2.030 0.218
O -4.333 -0.142 0.637
C 3.883 -1.326 -1.442
H 3.854 -0.654 -2.299
H 4.635 -2.194 1.333
H 0.452 0.607 0.771
C -0.381 0.854 1.428
C 1.215 -1.882 -1.017
P -2.815 1.944 -1.544
H -2.400 -1.699 1.256
C -3.263 3.550 -0.783
C -1.499 -1.226 0.880
H -0.896 -0.266 -0.955
H -4.450 0.259 -2.197
H -3.700 4.167 -1.568
H 6.735 -0.563 0.180
O -0.656 -2.343 0.551
O -3.786 1.638 1.739
H 4.308 -2.274 -1.788
H -2.522 -0.952 -1.002
C 4.147 -1.261 1.032
H -1.767 2.385 1.287
SMILES: CP(C)[C@@]1([N+](=O)[O-])C[C@@H](Oc2cc3c([nH]2)C[C@@H](N)C3)NCN1

31
C15H14BrF
C -0.638 2.061 0.045
H -4.334 1.562 1.044
H 1.795 0.134 -3.383
F -3.915 3.290 -0.821
C 1.897 -0.491 -2.506
H 3.985 -0.876 -2.826
C 3.244 -1.867 -1.069
H 0.745 -1.626 2.239
C -1.633 2.797 -0.591
H 1.085 0.548 1.181
H 4.196 -2.316 -0.823
C -2.945 2.590 -0.212
H -1.180 -1.349 -0.124
C 0.793 -0.727 -1.692
C -2.289 0.963 1.400
C 0.141 0.340 1.680
H -2.549 0.265 2.185
H 0.396 2.204 -0.241
C -0.952 1.138 1.039
H -1.403 3.516 -1.363
H -0.985 -1.365 2.346
H 2.240 -2.735 0.612
C 0.900 -1.532 -0.559
C 3.126 -1.058 -2.196
H -0.162 -0.279 -1.935
C 2.139 -2.101 -0.260
C -3.295 1.686 0.776
H -0.455 -2.837 0.457
C -0.103 -1.159 1.737
Br 0.441 0.989 3.519
C -0.285 -1.765 0.341
SMILES: Fc1ccc([C@@H](Br)CCc2ccccc2)cc1

32
C10H17ClN2O2
H 1.510 1.893 3.040
C -2.014 0.466 -1.670
H -0.648 -3.212 1.353
H -3.758 1.292 -2.554
O -2.155 -0.694 -2.028
C 1.788 -1.486 -0.400
C 0.903 1.998 0.952
H 1.364 0.427 -1.341
Cl 0.757 -1.945 2.694
H 0.315 -0.898 -1.856
H -2.251 1.769 -3.326
H 1.691 -3.462 0.501
H -0.943 1.826 -0.622
N -1.221 0.854 -0.633
H -1.598 -0.879 1.435
C -0.235 -0.017 0.006
H 2.524 -1.784 -1.146
H -2.720 2.521 -1.792
O 0.800 2.662 -0.073
H 0.533 0.269 1.950
H 2.342 -1.047 0.432
H -1.579 -1.643 -0.153
C 0.834 -0.462 -1.000
N 0.372 0.758 1.086
C -0.040 -2.346 1.105
C 1.630 2.524 2.163
C 1.022 -2.711 0.083
C -2.733 1.597 -2.365
C -0.948 -1.223 0.630
H 1.269 3.526 2.377
H 2.689 2.596 1.918
H 0.500 -3.165 -0.764
SMILES: CC(=O)NC1(NC(C)=O)CCC[C@@H](Cl)C1